Computed bond lengths and angles (isolated molecules, atoms numbered as in the SMILES, hydrogens last)

O=CC/C=C/c1cccc(-c2ccccc2)c1:

| bond | length (Å) |
| --- | --- |
| O1=C2 | 1.206 |
| C2-C3 | 1.508 |
| C3-C4 | 1.492 |
| C4=C5 | 1.336 |
| C5-C6 | 1.468 |
| C6:C7 | 1.396 |
| C7:C8 | 1.390 |
| C8:C9 | 1.388 |
| C9:C10 | 1.399 |
| C10-C11 | 1.479 |
| C11:C12 | 1.397 |
| C12:C13 | 1.389 |
| C13:C14 | 1.391 |
| C14:C15 | 1.391 |
| C15:C16 | 1.389 |
| C10:C17 | 1.393 |
| C17:C6 | 1.398 |
| C16:C11 | 1.397 |

| angle | value (degrees) |
| --- | --- |
| O1-C2-C3 | 124.5 |
| C2-C3-C4 | 113.5 |
| C3-C4-C5 | 123.4 |
| C4-C5-C6 | 126.0 |
| C5-C6-C7 | 119.1 |
| C5-C6-C17 | 122.3 |
| C7-C6-C17 | 118.6 |
| C6-C7-C8 | 120.6 |
| C7-C8-C9 | 120.2 |
| C8-C9-C10 | 120.3 |
| C9-C10-C11 | 120.6 |
| C9-C10-C17 | 118.9 |
| C11-C10-C17 | 120.5 |
| C10-C11-C12 | 120.7 |

O=CC/C=C/c1cccc(Br)c1:

| bond | length (Å) |
| --- | --- |
| O1=C2 | 1.206 |
| C2-C3 | 1.508 |
| C3-C4 | 1.492 |
| C4=C5 | 1.336 |
| C5-C6 | 1.468 |
| C6:C7 | 1.399 |
| C7:C8 | 1.387 |
| C8:C9 | 1.393 |
| C9:C10 | 1.386 |
| C10-Br11 | 1.890 |
| C10:C12 | 1.387 |
| C12:C6 | 1.397 |

| angle | value (degrees) |
| --- | --- |
| O1-C2-C3 | 124.4 |
| C2-C3-C4 | 113.6 |
| C3-C4-C5 | 123.3 |
| C4-C5-C6 | 125.7 |
| C5-C6-C7 | 122.7 |
| C5-C6-C12 | 118.6 |
| C7-C6-C12 | 118.7 |
| C6-C7-C8 | 120.5 |
| C7-C8-C9 | 120.8 |
| C8-C9-C10 | 118.4 |
| C9-C10-Br11 | 119.3 |
| C9-C10-C12 | 121.6 |
| Br11-C10-C12 | 119.1 |
| C10-C12-C6 | 120.0 |

O=CC/C=C\c1cccc(Br)c1:

| bond | length (Å) |
| --- | --- |
| O1=C2 | 1.207 |
| C2-C3 | 1.509 |
| C3-C4 | 1.503 |
| C4=C5 | 1.340 |
| C5-C6 | 1.472 |
| C6:C7 | 1.399 |
| C7:C8 | 1.390 |
| C8:C9 | 1.390 |
| C9:C10 | 1.389 |
| C10-Br11 | 1.890 |
| C10:C12 | 1.385 |
| C12:C6 | 1.400 |

| angle | value (degrees) |
| --- | --- |
| O1-C2-C3 | 124.1 |
| C2-C3-C4 | 110.1 |
| C3-C4-C5 | 126.6 |
| C4-C5-C6 | 128.2 |
| C5-C6-C7 | 123.5 |
| C5-C6-C12 | 117.7 |
| C7-C6-C12 | 118.8 |
| C6-C7-C8 | 120.3 |
| C7-C8-C9 | 120.9 |
| C8-C9-C10 | 118.5 |
| C9-C10-Br11 | 119.3 |
| C9-C10-C12 | 121.5 |
| Br11-C10-C12 | 119.2 |
| C10-C12-C6 | 120.0 |

O=CC/C=C/c1cccc(C(F)(F)F)c1:

| bond | length (Å) |
| --- | --- |
| O1=C2 | 1.206 |
| C2-C3 | 1.508 |
| C3-C4 | 1.492 |
| C4=C5 | 1.336 |
| C5-C6 | 1.468 |
| C6:C7 | 1.399 |
| C7:C8 | 1.387 |
| C8:C9 | 1.391 |
| C9:C10 | 1.389 |
| C10-C11 | 1.500 |
| C11-F12 | 1.337 |
| C11-F13 | 1.338 |
| C11-F14 | 1.342 |
| C10:C15 | 1.390 |
| C15:C6 | 1.395 |

| angle | value (degrees) |
| --- | --- |
| O1-C2-C3 | 124.4 |
| C2-C3-C4 | 113.5 |
| C3-C4-C5 | 123.4 |
| C4-C5-C6 | 125.6 |
| C5-C6-C7 | 122.5 |
| C5-C6-C15 | 119.0 |
| C7-C6-C15 | 118.4 |
| C6-C7-C8 | 120.8 |
| C7-C8-C9 | 120.5 |
| C8-C9-C10 | 119.1 |
| C9-C10-C11 | 119.7 |
| C9-C10-C15 | 120.7 |
| C11-C10-C15 | 119.6 |
| C10-C11-F12 | 112.1 |

O=CC/C=C/c1cccc(C=O)c1:

| bond | length (Å) |
| --- | --- |
| O1=C2 | 1.206 |
| C2-C3 | 1.508 |
| C3-C4 | 1.492 |
| C4=C5 | 1.336 |
| C5-C6 | 1.468 |
| C6:C7 | 1.404 |
| C7:C8 | 1.386 |
| C8:C9 | 1.392 |
| C9:C10 | 1.390 |
| C10-C11 | 1.478 |
| C11=O12 | 1.210 |
| C10:C13 | 1.395 |
| C13:C6 | 1.392 |

| angle | value (degrees) |
| --- | --- |
| O1-C2-C3 | 124.4 |
| C2-C3-C4 | 113.5 |
| C3-C4-C5 | 123.2 |
| C4-C5-C6 | 126.0 |
| C5-C6-C7 | 122.5 |
| C5-C6-C13 | 119.1 |
| C7-C6-C13 | 118.4 |
| C6-C7-C8 | 121.0 |
| C7-C8-C9 | 120.0 |
| C8-C9-C10 | 119.6 |
| C9-C10-C11 | 119.3 |
| C9-C10-C13 | 120.2 |
| C11-C10-C13 | 120.5 |
| C10-C11-O12 | 124.5 |